Distorted molecules: calculated positions (Å) and forces (kcal/mol/Å, ±0.2); atoms in the order of the SMILES, hydrogens last

## C#C/C=C\C=C\c1ccc([N+](=O)[O-])cc1

Energy above the relaxed shape: 44.6 kcal/mol

24
positions, forces
C -4.448 -2.465 0.672 171.1 -86.6 16.1
C -3.302 -2.984 0.809 -92.6 25.2 -13.5
C -2.092 -3.744 0.921 20.0 125.0 -8.8
C -0.877 -3.088 0.894 19.1 -70.8 -23.9
C -0.666 -1.748 0.476 53.1 20.4 -1.0
C 0.580 -1.193 0.309 -17.8 -19.8 -6.0
C 0.871 0.222 -0.055 43.7 -123.1 25.0
C 2.203 0.510 -0.153 18.0 108.3 -36.0
C 2.517 1.917 -0.525 68.2 -111.9 35.8
C 1.514 2.800 -0.690 58.3 13.9 -13.1
N 1.897 4.158 -1.069 90.8 -58.5 18.8
O 0.999 4.877 -1.239 -62.2 82.5 -21.4
O 3.129 4.407 -1.158 -45.2 1.2 -0.1
C 0.233 2.431 -0.611 -39.8 -29.3 9.9
C -0.068 1.103 -0.292 -132.1 86.2 -4.6
H -5.258 -1.904 0.648 -74.2 47.6 -3.7
H -2.125 -4.706 1.160 -6.9 -89.2 18.7
H 0.054 -3.794 0.916 -38.3 35.7 7.6
H -1.471 -1.125 0.214 -29.5 11.2 4.2
H 1.450 -1.871 0.315 -8.5 10.7 10.4
H 2.989 -0.208 -0.079 5.3 -6.2 5.6
H 3.624 2.095 -0.562 -35.7 12.0 -5.7
H -0.500 3.170 -0.755 -22.8 12.3 -4.0
H -1.215 0.892 -0.135 58.1 3.1 -10.3

## CC(=O)/C=C/C(F)F

Energy above the relaxed shape: 6.6 kcal/mol

14
positions, forces
C 0.293 -1.279 -1.775 -34.8 -9.6 27.3
C -0.713 -0.172 -1.477 -9.4 10.7 -4.5
O -1.558 0.162 -2.306 20.0 -7.0 23.5
C -0.661 0.557 -0.135 18.5 -33.4 -18.9
C 0.219 0.255 0.839 10.5 -22.1 -41.2
C 0.241 1.020 2.067 35.2 -19.8 65.7
F 0.091 0.123 3.156 -1.7 19.0 -25.2
F 1.496 1.581 2.300 -28.4 -5.7 -13.0
H 0.033 -1.680 -2.755 8.3 -1.0 4.9
H 1.286 -0.903 -1.688 18.1 6.6 -6.9
H 0.201 -2.053 -0.962 -0.3 11.4 -21.2
H -1.406 1.312 -0.051 -8.6 13.5 5.4
H 0.987 -0.566 0.709 -23.6 26.8 7.1
H -0.525 1.761 2.189 -3.8 10.4 -3.0

## NCOCB(O)O

Energy above the relaxed shape: 117.8 kcal/mol

15
positions, forces
N -1.555 2.425 -0.627 -138.6 -126.5 136.1
C -1.118 1.374 0.428 175.2 132.5 -84.6
O -0.330 0.401 -0.242 32.8 -25.7 -2.9
C 0.375 -0.528 0.696 -96.0 0.5 7.0
B 1.093 -1.701 -0.155 46.6 17.6 46.7
O 1.875 -2.621 0.734 -18.7 1.6 -163.4
O 1.174 -1.495 -1.553 197.9 -411.9 100.8
H -0.831 2.839 -0.954 135.9 70.0 -61.5
H -2.119 1.976 -1.320 -0.7 -2.3 -9.0
H -0.234 1.964 1.149 -64.1 -26.2 -36.5
H -1.672 0.848 1.029 -103.7 -43.2 69.7
H -0.699 -1.068 1.219 79.7 28.5 -11.9
H 1.001 0.113 1.428 -23.6 -32.3 -20.8
H 2.280 -3.124 -0.137 -17.7 23.9 82.5
H 0.819 -0.807 -1.604 -205.1 393.5 -52.0

## C#C/C=C(/O)CC(=C)C

Energy above the relaxed shape: 136.2 kcal/mol

19
positions, forces
C 1.503 -2.267 2.483 -170.4 50.9 -97.2
C 0.421 -2.026 1.841 249.7 -38.6 138.6
C -0.599 -1.765 1.133 -202.2 52.4 -122.0
C -0.934 -0.898 0.098 213.4 0.2 -10.4
O -1.766 -0.904 -0.858 -114.1 -120.6 30.9
C 0.473 -0.291 -0.818 27.8 -4.1 239.8
C 0.236 1.095 -0.824 8.2 31.4 -26.2
C 0.245 1.651 -2.025 -59.8 132.1 28.6
C 0.083 1.856 0.409 -192.3 47.8 -33.7
H 2.286 -2.667 2.933 69.7 -31.6 41.4
H -1.494 -2.282 1.384 -19.4 -20.8 14.5
H -1.814 -0.156 -1.338 3.6 95.0 -52.7
H 1.469 -0.324 0.116 -58.8 -17.0 -69.4
H 0.599 -0.828 -1.655 11.5 -42.3 -64.7
H -0.183 2.761 -2.251 34.7 -60.1 15.9
H 0.184 1.005 -2.773 8.2 -52.1 -83.6
H 0.858 1.985 0.970 109.8 5.2 79.5
H -0.911 1.568 1.132 66.2 5.9 -45.7
H -0.237 2.914 0.055 14.1 -33.5 16.4

## COC(=O)CC=C=CO

Energy above the relaxed shape: 33.0 kcal/mol

17
positions, forces
C 0.490 -1.897 2.325 80.2 -49.8 -153.8
O 1.186 -0.848 1.549 -20.8 5.5 4.9
C 0.408 -0.216 0.668 -115.7 -55.3 22.8
O -0.824 -0.560 0.493 103.8 32.2 10.4
C 1.125 0.855 0.023 47.2 54.7 -68.5
C 0.304 1.892 -0.782 -31.9 -143.2 -56.1
C -0.478 1.332 -1.744 -15.5 4.2 7.6
C -1.355 0.626 -2.509 22.2 33.6 81.8
O -2.508 0.046 -1.973 23.7 9.4 -23.1
H 1.295 -2.261 2.845 31.4 -21.7 42.5
H -0.268 -1.530 2.818 -91.1 39.7 57.6
H 0.250 -2.677 1.500 -6.9 26.4 42.4
H 1.867 0.382 -0.709 -22.3 8.7 21.0
H 1.779 1.434 0.665 0.4 -9.6 16.5
H 0.160 2.838 -0.490 -3.3 76.3 24.8
H -1.200 0.587 -3.534 -4.6 -10.9 -38.2
H -2.309 -0.113 -1.046 3.1 -0.3 7.5

## CS[C@H]1C(=O)N[C@@H]1C

Energy above the relaxed shape: 119.3 kcal/mol

17
positions, forces
C 2.262 0.217 -1.073 -50.1 -148.3 -133.2
S 1.537 -1.421 -0.561 -4.3 16.6 -24.7
C 0.090 -0.775 0.344 191.0 -166.9 99.1
C 0.795 0.429 1.284 -232.4 -19.4 -131.9
O 1.339 0.561 2.246 128.1 21.2 139.6
N -0.431 1.170 0.790 48.6 14.2 39.7
C -0.839 0.071 -0.056 -205.5 166.3 -136.3
C -2.431 -0.395 -0.049 105.6 70.1 164.3
H 2.856 -0.044 -1.932 51.5 -10.9 17.4
H 2.547 0.657 -0.289 62.0 92.1 121.9
H 1.627 0.594 -1.787 -65.7 49.1 -5.7
H -0.163 -1.771 0.974 1.0 59.6 -25.3
H -0.793 2.131 0.980 7.0 -30.2 -10.8
H -0.914 0.546 -1.121 28.7 -34.5 22.2
H -3.036 0.409 -0.249 -35.4 27.8 -24.1
H -2.321 -1.236 -0.489 -13.2 -120.1 -94.6
H -2.498 -0.722 1.031 -16.9 13.2 -17.6